Bonds broken and formed (computed, gas phase, 298.15 K, bond dissociation enthalpies in kJ/mol, from a machine-learned potential, ±2 kJ/mol):

CC(=O)NCNC(=O)CN(C)C + hydrogen chloride (Cl) → CN(C)CCl + CC(=O)NCNC=O
Broken: C-C in CC(=O)NCNC(=O)CN(C)C 345.8, Cl-H in hydrogen chloride (Cl) 431.1
Formed: C-Cl in CN(C)CCl 342.6, C-H in CC(=O)NCNC=O 397.1
ΔH = 776.9 - 739.7 = 37.2 kJ/mol